A distorted molecule: computed positions (Å) and forces (kJ/mol/Å, ±0.9); atoms in the order of the SMILES, hydrogens last

CC#C[C@](O)(C#N)Cc1ccc([N+](=O)[O-])cc1

Energy above the relaxed shape: 188.8 kJ/mol

{"atoms": ["C", "C", "C", "C", "O", "C", "N", "C", "C", "C", "C", "C", "N", "O", "O", "C", "C", "H", "H", "H", "H", "H", "H", "H", "H", "H", "H"],
 "positions": [[3.78, -0.829, -0.738], [2.736, -0.646, 0.249], [1.84, -0.534, 1.092], [0.921, -0.365, 2.156], [1.418, -0.052, 3.416], [0.015, -1.597, 2.197], [-0.62, -2.502, 2.261], [-0.057, 0.858, 1.86], [-0.786, 0.673, 0.532], [-0.336, 1.204, -0.672], [-0.927, 1.109, -1.812], [-2.206, 0.423, -1.849], [-2.841, 0.327, -3.099], [-3.974, -0.222, -3.104], [-2.338, 0.772, -4.168], [-2.677, -0.053, -0.709], [-2.063, 0.056, 0.485], [3.902, -1.926, -0.953], [3.395, -0.442, -1.729], [4.633, -0.384, -0.514], [2.22, -0.671, 3.576], [-0.801, 0.97, 2.676], [0.534, 1.74, 1.878], [0.669, 1.793, -0.621], [-0.543, 1.51, -2.793], [-3.713, -0.59, -0.71], [-2.447, -0.3, 1.523]],
 "forces": [[-431.3, -269.2, -286.8], [-193.5, 25.0, 214.5], [342.9, -29.2, -251.5], [-356.1, 58.5, 42.7], [270.4, -190.7, 56.8], [453.7, 577.2, -6.7], [-377.3, -524.5, 34.7], [-81.0, -119.3, -53.8], [-160.6, -7.9, 78.1], [548.6, 212.5, 397.3], [-343.9, -78.7, -559.0], [424.9, 232.5, -123.9], [-268.1, -67.0, -295.8], [147.2, 63.5, 17.4], [-13.0, -51.8, 224.5], [-558.3, -297.2, 78.6], [241.8, 38.3, 383.5], [18.2, 95.2, 45.9], [48.8, -11.7, 98.3], [363.6, 179.6, 104.6], [-192.2, 153.7, -21.4], [50.6, -43.7, -34.9], [64.4, 64.8, -19.6], [-172.7, -111.3, -12.9], [-38.0, -39.4, 138.2], [192.1, 104.4, -21.3], [18.6, 36.4, -227.7]]}